Conformers, calculated (isolated molecules, atoms numbered as in the SMILES, hydrogens last, machine-learned potential, ±0.4 kJ/mol):

**CC(C)(C)[C@H]1SCCC[C@]1(C)C(=O)c1cccc2ccccc12**

{"conformer": "1", "shape": "C1-C2-C5-S6 -44°; C9-C10-C12-O13 -83°; C10-C12-C14-C15 68°; C2 on C5 equatorial; C11 on C10 axial; C12 on C10 equatorial", "delta_e_kj_per_mol": 0.00}
{"conformer": "2", "shape": "C1-C2-C5-S6 70°; C9-C10-C12-O13 -74°; C10-C12-C14-C15 -41°; C2 on C5 equatorial; C11 on C10 axial; C12 on C10 equatorial", "delta_e_kj_per_mol": 3.50}
{"conformer": "3", "shape": "C1-C2-C5-S6 69°; C9-C10-C12-O13 -81°; C10-C12-C14-C15 -45°", "delta_e_kj_per_mol": 8.15}
{"conformer": "4", "shape": "C1-C2-C5-S6 154°; C9-C10-C12-O13 28°; C10-C12-C14-C15 -51°; C2 on C5 axial; C11 on C10 equatorial; C12 on C10 axial", "delta_e_kj_per_mol": 9.32}
{"conformer": "5", "shape": "C1-C2-C5-S6 -46°; C9-C10-C12-O13 118°; C10-C12-C14-C15 -73°", "delta_e_kj_per_mol": 10.34}

**CC(C)(C)[C@H]1SCCC[C@@H]1NC(=O)N(CO)c1cncnn1**

{"conformer": "1", "shape": "C1-C2-C5-S6 -75°; C9-C10-N11-C12 -66°; C10-N11-C12-O13 3°; N11-C12-N14-C15 -174°; C12-N14-C15-O16 -78°; C2 on C5 equatorial; N11 on C10 equatorial; hydrogen bond N11-H···N22 1.90 Å", "delta_e_kj_per_mol": 0.00}
{"conformer": "2", "shape": "C1-C2-C5-S6 51°; C9-C10-N11-C12 117°; C10-N11-C12-O13 2°; N11-C12-N14-C15 13°; C12-N14-C15-O16 -74°; C2 on C5 equatorial; N11 on C10 equatorial; hydrogen bond N11-H···O16 2.16 Å", "delta_e_kj_per_mol": 4.03}
{"conformer": "3", "shape": "C1-C2-C5-S6 -74°; C9-C10-N11-C12 -66°; C10-N11-C12-O13 1°; N11-C12-N14-C15 -12°; C12-N14-C15-O16 74°; C2 on C5 equatorial; N11 on C10 equatorial; hydrogen bond N11-H···O16 2.14 Å", "delta_e_kj_per_mol": 4.05}
{"conformer": "4", "shape": "C1-C2-C5-S6 -180°; C9-C10-N11-C12 103°; C10-N11-C12-O13 -6°; N11-C12-N14-C15 173°; C12-N14-C15-O16 76°; hydrogen bond N11-H···N22 1.92 Å; hydrogen bond O16-H···O13 2.29 Å", "delta_e_kj_per_mol": 5.08}
{"conformer": "5", "shape": "C1-C2-C5-S6 -58°; C9-C10-N11-C12 -62°; C10-N11-C12-O13 -2°; N11-C12-N14-C15 174°; C12-N14-C15-O16 78°; hydrogen bond N11-H···N22 1.90 Å", "delta_e_kj_per_mol": 15.95}

**CC(C)(C)[C@H]1SCCc2c1cnnc2CN**

{"conformer": "1", "shape": "C1-C2-C5-S6 56°; N13-C14-C15-N16 104°; C14-C15-N16-H34 -180°", "delta_e_kj_per_mol": 0.00}
{"conformer": "2", "shape": "C1-C2-C5-S6 56°; N13-C14-C15-N16 -116°; C14-C15-N16-H34 67°", "delta_e_kj_per_mol": 1.92}
{"conformer": "3", "shape": "C1-C2-C5-S6 -66°; N13-C14-C15-N16 -7°; C14-C15-N16-H34 -60°", "delta_e_kj_per_mol": 4.80}
{"conformer": "4", "shape": "C1-C2-C5-S6 176°; N13-C14-C15-N16 -108°; C14-C15-N16-H34 65°", "delta_e_kj_per_mol": 5.06}
{"conformer": "5", "shape": "C1-C2-C5-S6 -66°; N13-C14-C15-N16 -109°; C14-C15-N16-H34 -58°", "delta_e_kj_per_mol": 6.33}

**CC(C)(C)[C@H]1c2[nH]ccc2O[C@]1(C)NCc1cnsn1**

{"conformer": "1", "shape": "C1-C2-C5-C6 68°; O11-C12-N14-C15 -58°; C12-N14-C15-C16 -106°; N14-C15-C16-C17 -54°", "delta_e_kj_per_mol": 0.00}
{"conformer": "2", "shape": "C1-C2-C5-C6 -175°; O11-C12-N14-C15 62°; C12-N14-C15-C16 92°; N14-C15-C16-C17 38°", "delta_e_kj_per_mol": 1.17}
{"conformer": "3", "shape": "C1-C2-C5-C6 64°; O11-C12-N14-C15 -46°; C12-N14-C15-C16 78°; N14-C15-C16-C17 -118°", "delta_e_kj_per_mol": 1.77}
{"conformer": "4", "shape": "C1-C2-C5-C6 68°; O11-C12-N14-C15 -47°; C12-N14-C15-C16 -177°; N14-C15-C16-C17 81°", "delta_e_kj_per_mol": 5.10}
{"conformer": "5", "shape": "C1-C2-C5-C6 69°; O11-C12-N14-C15 59°; C12-N14-C15-C16 -175°; N14-C15-C16-C17 -98°", "delta_e_kj_per_mol": 5.52}

**CC(C)(C)[C@H]1c2[nH]ccc2O[C@@]1(C)NCc1cnsn1**

{"conformer": "1", "shape": "C1-C2-C5-C6 -172°; O11-C12-N14-C15 -58°; C12-N14-C15-C16 -94°; N14-C15-C16-C17 -37°", "delta_e_kj_per_mol": 0.00}
{"conformer": "2", "shape": "C1-C2-C5-C6 -47°; O11-C12-N14-C15 -42°; C12-N14-C15-C16 83°; N14-C15-C16-C17 -116°", "delta_e_kj_per_mol": 0.03}
{"conformer": "3", "shape": "C1-C2-C5-C6 -51°; O11-C12-N14-C15 37°; C12-N14-C15-C16 -79°; N14-C15-C16-C17 135°", "delta_e_kj_per_mol": 0.96}
{"conformer": "4", "shape": "C1-C2-C5-C6 175°; O11-C12-N14-C15 -60°; C12-N14-C15-C16 161°; N14-C15-C16-C17 153°", "delta_e_kj_per_mol": 1.46}
{"conformer": "5", "shape": "C1-C2-C5-C6 -59°; O11-C12-N14-C15 -64°; C12-N14-C15-C16 -93°; N14-C15-C16-C17 -33°", "delta_e_kj_per_mol": 2.61}

**CC(C)(C)[C@H]1c2ncc(OC(=O)n3nccn3)nc2CC[C@H]1NO**

{"conformer": "1", "shape": "C1-C2-C5-C6 -46°; C8-C9-O10-C11 -111°; C9-O10-C11-O12 8°; O10-C11-N13-N14 -176°; C21-C22-N23-O24 -48°", "delta_e_kj_per_mol": 0.00}
{"conformer": "2", "shape": "C1-C2-C5-C6 -166°; C8-C9-O10-C11 106°; C9-O10-C11-O12 -6°; O10-C11-N13-N14 -4°; C21-C22-N23-O24 -68°", "delta_e_kj_per_mol": 0.32}
{"conformer": "3", "shape": "C1-C2-C5-C6 -51°; C8-C9-O10-C11 -108°; C9-O10-C11-O12 7°; O10-C11-N13-N14 4°; C21-C22-N23-O24 62°", "delta_e_kj_per_mol": 6.74}
{"conformer": "4", "shape": "C1-C2-C5-C6 -167°; C8-C9-O10-C11 -159°; C9-O10-C11-O12 -126°; O10-C11-N13-N14 8°; C21-C22-N23-O24 -48°", "delta_e_kj_per_mol": 6.80}
{"conformer": "5", "shape": "C1-C2-C5-C6 -166°; C8-C9-O10-C11 -160°; C9-O10-C11-O12 -126°; O10-C11-N13-N14 -171°; C21-C22-N23-O24 -69°", "delta_e_kj_per_mol": 7.14}